Electron affinities of radicals (calculated, gas phase, 298.15 K, ±0.6 kcal/mol)

{"radical": "COc1cccc([N]N)c1", "anion": "COc1cccc([N-]N)c1", "electron_affinity_kcal_per_mol": 27.9}
{"radical": "COc1cccc(N[NH])c1", "anion": "COc1cccc(N[NH-])c1", "electron_affinity_kcal_per_mol": 15.4}
{"radical": "C=CC1=Nc2ccc(SC)cc2[N]1", "anion": "C=Cc1nc2ccc(SC)cc2[n-]1", "electron_affinity_kcal_per_mol": 72.8}
{"radical": "[CH2]S(=O)(=O)C(S)c1ccccc1", "anion": "[CH2-]S(=O)(=O)C(S)c1ccccc1", "electron_affinity_kcal_per_mol": 61.1}
{"radical": "CS(=O)(=O)[C](S)c1ccccc1", "anion": "CS(=O)(=O)[C-](S)c1ccccc1", "electron_affinity_kcal_per_mol": 52.3}
{"radical": "CS(=O)(=O)C([S])c1ccccc1", "anion": "CS(=O)(=O)C([S-])c1ccccc1", "electron_affinity_kcal_per_mol": 70.8}
{"radical": "CC(=O)C=C([O])c1cccs1", "anion": "CC(=O)C=C([O-])c1cccs1", "electron_affinity_kcal_per_mol": 69.9}
{"radical": "[CH2]C(=O)c1cc(C(=O)N(C(=O)O)C(C)(C)C)ccc1S(C)(=O)=O", "anion": "[CH2-]C(=O)c1cc(C(=O)N(C(=O)O)C(C)(C)C)ccc1S(C)(=O)=O", "electron_affinity_kcal_per_mol": 63.6}
{"radical": "CC(=O)c1cc(C(=O)N(C([O])=O)C(C)(C)C)ccc1S(C)(=O)=O", "anion": "CC(=O)c1cc(C(=O)N(C(=O)[O-])C(C)(C)C)ccc1S(C)(=O)=O", "electron_affinity_kcal_per_mol": 104.7}
{"radical": "[CH2]S(=O)(=O)c1ccc(C(=O)N(C(=O)O)C(C)(C)C)cc1C(C)=O", "anion": "[CH2-]S(=O)(=O)c1ccc(C(=O)N(C(=O)O)C(C)(C)C)cc1C(C)=O", "electron_affinity_kcal_per_mol": 64.7}
{"radical": "[C]#CCc1cccnc1NC(C)=O", "anion": "[C-]#CCc1cccnc1NC(C)=O", "electron_affinity_kcal_per_mol": 79.5}
{"radical": "C#CCc1cccnc1[N]C(C)=O", "anion": "C#CCc1cccnc1[N-]C(C)=O", "electron_affinity_kcal_per_mol": 68.7}
{"radical": "C#CCc1cccnc1NC([CH2])=O", "anion": "C#CCc1cccnc1NC([CH2-])=O", "electron_affinity_kcal_per_mol": 49.7}
{"radical": "C[N]C(=O)c1ccccc1", "anion": "C[N-]C(=O)c1ccccc1", "electron_affinity_kcal_per_mol": 65.7}
{"radical": "CC(C)(C)c1cccc(C[CH]C(=O)O)c1", "anion": "CC(C)(C)c1cccc(C[CH-]C(=O)O)c1", "electron_affinity_kcal_per_mol": 45.0}
{"radical": "CC(C)(C)c1cccc(CCC([O])=O)c1", "anion": "CC(C)(C)c1cccc(CCC(=O)[O-])c1", "electron_affinity_kcal_per_mol": 82.3}
{"radical": "CN(C)N1CCC(C2CC2)[CH]C1=O", "anion": "CN(C)N1CCC(C2CC2)[CH-]C1=O", "electron_affinity_kcal_per_mol": 36.3}